# Proton affinities, computed (gas phase, 298.15 K, ±0.02 eV)

## NCC(=O)NCC(F)F

ion formed,atom,proton affinity (eV)
[NH3+]CC(=O)NCC(F)F,N,9.436
NCC(=[OH+])NCC(F)F,O,9.366

## c1ncc2c(n1)COCC2

ion formed,atom,proton affinity (eV)
c1nc2c(c[nH+]1)CCOC2,N,9.433
c1ncc2c([nH+]1)COCC2,N,9.355
c1ncc2c(n1)C[OH+]CC2,O,8.122

## CN(C)C1NCCCN1

ion formed,atom,proton affinity (eV)
CN(C)C1NCCC[NH2+]1,N,10.040

## OCSCBr

ion formed,atom,proton affinity (eV)
OC[SH+]CBr,S,8.179
[OH2+]CSCBr,O,8.118

## CC(=O)Oc1cccc(NCC=O)c1

ion formed,atom,proton affinity (eV)
CC(=O)Oc1cccc([NH2+]CC=O)c1,N,9.409
CC(=[OH+])Oc1cccc(NCC=O)c1,O,8.912
CC(=O)Oc1cccc(NCC=[OH+])c1,O,8.868
CC(=O)[OH+]c1cccc(NCC=O)c1,O,8.067